Geometry and vibrations of C=Cc1nc(C=O)co1, C6H5NO2, calculated (gas phase, Å, at the energy minimum)

Vibrational wavenumbers, cm⁻¹: 74, 130, 145, 227, 249, 299, 399, 574, 588, 638, 692, 770, 789, 820, 952, 956, 1015, 1017, 1021, 1038, 1153, 1248, 1286, 1310, 1365, 1423, 1441, 1578, 1608, 1697, 1755, 2983, 3166, 3211, 3263, 3305
Zero-point energy: 264 kJ/mol
Entropy at 298.15 K (vibrations below 60 cm^-1 counted as 60): 367.2 J/(mol K)
Rotational constants (GHz): 7.023, 0.902, 0.799

14
C6H5NO2
O -2.678 0.215 -2.840
C 0.257 0.051 0.540
C -2.458 0.458 -1.675
H 0.433 0.535 2.609
H 2.795 -0.743 1.105
H 2.743 -0.249 2.888
C -0.058 -0.384 -1.546
O 0.872 -0.464 -0.563
C -1.181 0.165 -1.018
C 0.990 0.110 1.787
H -3.214 0.922 -1.023
H 0.213 -0.737 -2.522
N -0.960 0.440 0.325
C 2.246 -0.319 1.933